# Conformers of CO[C@@H]1CCC(=O)[C@H](O)C1 (computed, isolated molecules, atoms numbered as in the SMILES, hydrogens last, machine-learned potential, ±0.4 kJ/mol)

| conformer | shape | ΔE (kJ/mol) |
| --- | --- | --- |
| 1 | C1-O2-C3-C4 -164°; C6-C8-O9-H20 4°; hydrogen bond O9-H···O7 2.03 Å | 0.0 |
| 2 | C1-O2-C3-C4 -72°; C6-C8-O9-H20 4°; hydrogen bond O9-H···O7 2.03 Å | 0.9 |
| 3 | C1-O2-C3-C4 70°; C6-C8-O9-H20 5°; hydrogen bond O9-H···O7 2.03 Å | 8.4 |
| 4 | C1-O2-C3-C4 -172°; C6-C8-O9-H20 11°; hydrogen bond O9-H···O7 2.05 Å | 11.7 |